**Computed bonds broken and formed (isolated molecules, 298.15 K, bond dissociation enthalpies in kJ/mol, ±2 kJ/mol)**

C=CC1=NCCO1 + [H][H] -> C=C + C1=NCCO1; broken C-C in C=CC1=NCCO1 505.4, H-H in [H][H] 435.4; formed C-H in C=C 462.1, C-H in C1=NCCO1 477.9; ΔH 940.8 - 940.0 = 0.8 kJ/mol

CC(C)C(=O)CC1CC1 + Br -> BrCC1CC1 + CC(C)C=O; broken C-C in CC(C)C(=O)CC1CC1 333.2, Br-H in Br 364.7; formed C-Br in BrCC1CC1 287.7, C-H in CC(C)C=O 373.3; ΔH 697.9 - 661.0 = 36.9 kJ/mol